Relaxed molecules, calculated positions (Å). Atoms in no particular order

19
C7H11F
H -0.189 0.489 2.663
H 2.271 -0.921 0.051
H -0.697 -1.106 -0.655
C 0.235 -0.539 -0.569
C -1.784 1.117 1.285
H -0.989 -0.863 1.814
H 0.766 -0.806 -2.653
H 1.519 0.592 -1.889
H 1.496 -2.295 -0.737
H 1.075 -1.880 0.925
C -0.711 0.190 1.756
C -1.220 1.491 0.139
H -0.186 0.645 -2.342
C -0.014 0.596 0.410
C 0.601 0.005 -1.945
C 1.329 -1.465 -0.051
H 0.911 1.155 0.577
F -2.925 1.439 1.885
H -1.490 2.157 -0.664

Bonds of each atom but hydrogen, with their lengths:
C4: H3 1.094, C14 1.519, C15 1.524, C16 1.524
C5: C11 1.494, C12 1.331, F18 1.329
C11: H1 1.088, C5 1.494, H6 1.091, C14 1.569
C12: C5 1.331, C14 1.526, H19 1.078
C14: C4 1.519, C11 1.569, C12 1.526, H17 1.094
C15: C4 1.524, H7 1.089, H8 1.091, H13 1.089
C16: H2 1.093, C4 1.524, H9 1.090, H10 1.091
F18: C5 1.329

Double bond: C5=C12

SMILES: CC(C)[C@H]1C=C(F)C1

Atoms in the order of the SMILES: C15, C4, C16, C14, C12, C5, F18, C11

---

17
C7H8O2
C 1.614 -1.697 2.977
H -1.499 -1.030 1.394
O -1.598 2.203 -0.735
O -0.626 2.122 -2.752
H 0.186 -0.113 -1.852
H 1.231 1.125 -1.203
H -1.423 -1.410 -0.390
H 0.079 0.850 1.080
C -0.769 1.734 -1.467
C 1.138 -1.495 1.888
C 0.240 0.677 -1.101
C -0.928 -1.003 0.479
H 1.026 -1.776 -0.224
H 2.034 -1.878 3.935
C 0.022 0.130 0.278
H -1.291 2.806 -2.904
C 0.562 -1.244 0.595

Bonds of each atom but hydrogen, with their lengths:
C1: C10 1.206, H14 1.062
O3: C9 1.201
O4: C9 1.350, H16 0.966
C9: O3 1.201, O4 1.350, C11 1.506
C10: C1 1.206, C17 1.438
C11: H5 1.091, H6 1.092, C9 1.506, C15 1.499
C12: H2 1.079, H7 1.080, C15 1.492, C17 1.514
C15: H8 1.079, C11 1.499, C12 1.492, C17 1.510
C17: C10 1.438, C12 1.514, H13 1.081, C15 1.510

Double bond: O3=C9
Triple bond: C1#C10

SMILES: C#C[C@H]1C[C@@H]1CC(=O)O

Atoms in the order of the SMILES: C1, C10, C17, C12, C15, C11, C9, O3, O4

---

24
C6H15NOSi
H 2.765 0.804 -4.060
H 1.058 0.993 1.745
H 0.032 1.298 -1.195
H -2.634 0.969 1.242
C 0.966 -1.395 0.575
C 1.218 -0.229 -2.034
N 0.234 -0.197 0.211
H -3.011 -0.025 2.649
H -0.276 1.703 0.843
H 0.625 -1.744 1.545
C -2.308 0.100 1.828
H -0.951 1.149 3.112
C -0.910 0.349 2.369
H 0.773 -2.180 -0.153
H 0.716 -0.183 -4.752
O -2.394 -1.084 1.054
Si 1.354 0.600 -3.671
C 0.504 0.333 -1.039
H -0.566 -0.547 2.890
H -1.709 -1.008 0.379
H 1.701 -1.185 -1.865
H 2.046 -1.212 0.614
H 0.685 1.915 -3.579
C 0.081 0.777 1.295

Bonds of each atom but hydrogen, with their lengths:
C5: N7 1.450, H10 1.086, H14 1.088, H22 1.096
C6: Si17 1.840, C18 1.347, H21 1.084
N7: C5 1.450, C18 1.384, C24 1.465
C11: H4 1.098, H8 1.088, C13 1.520, O16 1.417
C13: C11 1.520, H12 1.093, H19 1.092, C24 1.523
O16: C11 1.417, H20 0.965
Si17: H1 1.478, C6 1.840, H15 1.479, H23 1.478
C18: H3 1.086, C6 1.347, N7 1.384
C24: H2 1.097, N7 1.465, H9 1.091, C13 1.523

Double bond: C6=C18

SMILES: CN(/C=C/[SiH3])CCCO

Atoms in the order of the SMILES: C5, N7, C18, C6, Si17, C24, C13, C11, O16

---

17
C5H11P
C 0.781 0.327 0.574
H -1.142 0.257 -0.316
H 1.103 0.663 2.611
C 0.251 1.003 -1.758
H 1.287 0.849 -2.066
H 0.136 2.046 -1.468
C -0.105 0.066 -0.607
C 0.013 -1.395 -1.043
C 0.369 0.476 1.836
H 1.847 0.371 0.364
P -1.379 0.504 2.353
H -1.753 -0.788 1.920
H -1.163 0.091 3.685
H -0.387 0.814 -2.622
H -0.257 -2.069 -0.232
H 1.038 -1.619 -1.341
H -0.638 -1.597 -1.894

Bonds of each atom but hydrogen, with their lengths:
C1: C7 1.499, C9 1.336, H10 1.087
C4: H5 1.092, H6 1.089, C7 1.526, H14 1.091
C7: C1 1.499, H2 1.094, C4 1.526, C8 1.529
C8: C7 1.529, H15 1.089, H16 1.091, H17 1.090
C9: C1 1.336, H3 1.084, P11 1.823
P11: C9 1.823, H12 1.413, H13 1.411

Double bond: C1=C9

SMILES: CC(C)/C=C\P

Atoms in the order of the SMILES: C8, C7, C4, C1, C9, P11

---

15
C3H9NO2
H 1.531 -1.119 -0.548
C -0.188 0.101 -0.145
H 0.087 1.645 1.136
C -1.181 -1.036 -0.270
H -2.159 -0.639 -0.542
H -1.155 0.665 1.562
N -0.688 1.098 0.778
H 1.166 -0.928 1.179
O 0.006 0.741 -1.405
H -0.685 1.407 -1.465
H -1.274 -1.580 0.671
C 1.200 -0.414 0.219
H -0.859 -1.727 -1.044
H 2.084 1.132 -0.480
O 2.113 0.655 0.355

Bonds of each atom but hydrogen, with their lengths:
C2: C4 1.515, N7 1.448, O9 1.426, C12 1.525
C4: C2 1.515, H5 1.090, H11 1.091, H13 1.086
N7: C2 1.448, H3 1.014, H6 1.010
O9: C2 1.426, H10 0.962
C12: H1 1.093, C2 1.525, H8 1.089, O15 1.412
O15: C12 1.412, H14 0.962

SMILES: C[C@](N)(O)CO

Atoms in the order of the SMILES: C4, C2, N7, O9, C12, O15

---

17
C6H9ClO
Cl 0.210 0.848 -3.495
C -0.435 0.580 1.258
C -0.625 1.128 0.086
H 1.671 0.340 0.975
H -0.655 2.720 -1.248
C -1.127 0.827 -2.295
H -1.270 0.452 1.938
C 0.912 0.091 1.723
H -1.294 -0.209 -2.023
H 1.174 0.572 2.664
O 0.914 -1.295 1.991
C -0.780 1.654 -1.102
H 1.660 -1.830 0.132
H -1.996 1.217 -2.816
C 0.838 -2.071 0.812
H -0.107 -1.913 0.287
H 0.911 -3.111 1.113

Bonds of each atom but hydrogen, with their lengths:
Cl1: C6 1.797
C2: C3 1.308, H7 1.084, C8 1.507
C3: C2 1.308, C12 1.308
C6: Cl1 1.797, H9 1.084, C12 1.493, H14 1.086
C8: C2 1.507, H4 1.094, H10 1.089, O11 1.412
O11: C8 1.412, C15 1.414
C12: C3 1.308, H5 1.083, C6 1.493
C15: O11 1.414, H13 1.094, H16 1.093, H17 1.085

Double bonds: C2=C3, C3=C12

SMILES: COCC=C=CCCl

Atoms in the order of the SMILES: C15, O11, C8, C2, C3, C12, C6, Cl1

---

21
C5H11BNO2P
H 1.586 1.547 3.470
O 0.998 -1.335 -4.730
N 0.653 -0.527 -2.452
B 0.137 -0.928 -3.753
C -1.370 0.989 3.124
H 1.100 1.886 1.795
C 0.376 -0.304 -0.085
H 1.904 -1.289 -4.421
C -0.395 -0.491 1.000
H -1.048 -1.196 -1.458
H -1.433 1.831 2.435
H -1.388 -1.143 -4.925
H -1.240 1.363 4.139
C 1.374 1.100 2.500
H -1.356 -0.981 0.860
O -1.199 -0.879 -4.023
C -0.061 -0.716 -1.411
H 2.281 0.606 2.156
H 1.349 0.167 -0.029
H -2.302 0.427 3.091
P 0.032 -0.128 2.715

Bonds of each atom but hydrogen, with their lengths:
O2: B4 1.364, H8 0.958
N3: B4 1.456, C17 1.276
B4: O2 1.364, N3 1.456, O16 1.364
C5: H11 1.090, H13 1.089, H20 1.089, P21 1.839
C7: C9 1.344, C17 1.456, H19 1.082
C9: C7 1.344, H15 1.088, P21 1.804
C14: H1 1.089, H6 1.091, H18 1.089, P21 1.832
O16: B4 1.364, H12 0.959
C17: N3 1.276, C7 1.456, H10 1.099
P21: C5 1.839, C9 1.804, C14 1.832

Double bonds: N3=C17, C7=C9

SMILES: CP(C)/C=C/C=N/B(O)O

Atoms in the order of the SMILES: C5, P21, C14, C9, C7, C17, N3, B4, O2, O16

---

28
C10H13BClNO2
N -1.100 -0.315 0.856
H 0.168 3.757 3.520
H -1.650 1.523 0.119
H 1.275 -3.651 -3.208
C -0.076 -1.258 -1.198
C 2.218 -1.805 -2.672
Cl 3.649 -2.145 -3.586
H -0.526 -2.126 1.682
H -1.886 -1.886 -0.255
C -1.338 -0.955 -0.419
C 0.042 -2.449 -1.910
O -0.292 4.207 2.813
H -1.985 -0.297 -1.001
H 0.910 0.576 -0.667
C 2.129 -0.615 -1.959
O -1.465 3.912 0.815
H -0.062 1.350 2.731
C -1.127 1.045 0.940
H 2.949 0.087 -1.982
C 1.184 -2.729 -2.654
C 0.980 -0.348 -1.228
H -0.703 -0.800 2.840
C -0.606 1.821 1.921
C -0.357 -1.064 1.842
H -1.499 4.865 0.903
H -0.764 -3.170 -1.886
H 0.719 -0.868 1.783
B -0.786 3.344 1.863

Bonds of each atom but hydrogen, with their lengths:
N1: C10 1.446, C18 1.363, C24 1.444
C5: C10 1.514, C11 1.393, C21 1.394
C6: Cl7 1.732, C15 1.390, C20 1.387
Cl7: C6 1.732
C10: N1 1.446, C5 1.514, H9 1.093, H13 1.091
C11: C5 1.393, C20 1.391, H26 1.082
O12: H2 0.956, B28 1.375
C15: C6 1.390, H19 1.080, C21 1.388
O16: H25 0.958, B28 1.372
C18: N1 1.363, H3 1.084, C23 1.355
C20: H4 1.079, C6 1.387, C11 1.391
C21: C5 1.394, H14 1.083, C15 1.388
C23: H17 1.083, C18 1.355, B28 1.535
C24: N1 1.444, H8 1.087, H22 1.089, H27 1.095
B28: O12 1.375, O16 1.372, C23 1.535

Double bond: C18=C23
Aromatic bonds: C5:C11, C5:C21, C6:C15, C6:C20, C11:C20, C15:C21

SMILES: CN(/C=C/B(O)O)Cc1ccc(Cl)cc1

Atoms in the order of the SMILES: C24, N1, C18, C23, B28, O16, O12, C10, C5, C21, C15, C6, Cl7, C20, C11